**Conformers (calculated, gas phase, atoms numbered as in the SMILES, hydrogens last, ±0.004 eV)**

NC(=O)[C@@H](F)S[C@]1(C(N)=O)CCO[C@H]([N+](=O)[O-])C1:

| conformer | shape | relative energy (eV) |
| --- | --- | --- |
| 1 | H19-N1-C2-O3 -178°; N1-C2-C4-F5 -6°; C2-C4-S6-C7 136°; C4-S6-C7-C8 -60°; S6-C7-C8-N9 -23°; S6 on C7 equatorial; C8 on C7 axial; N15 on C14 equatorial; hydrogen bond N9-H···O3 2.24 Å | 0.000 |
| 2 | H19-N1-C2-O3 -176°; N1-C2-C4-F5 -8°; C2-C4-S6-C7 139°; C4-S6-C7-C8 -53°; S6-C7-C8-N9 -43° | 0.066 |
| 3 | H19-N1-C2-O3 9°; N1-C2-C4-F5 -2°; C2-C4-S6-C7 -53°; C4-S6-C7-C8 66°; S6-C7-C8-N9 58°; S6 on C7 equatorial; C8 on C7 axial; N15 on C14 equatorial | 0.093 |
| 4 | H19-N1-C2-O3 -178°; N1-C2-C4-F5 -18°; C2-C4-S6-C7 75°; C4-S6-C7-C8 44°; S6-C7-C8-N9 -85°; S6 on C7 equatorial; C8 on C7 axial; N15 on C14 equatorial; hydrogen bond N9-H···O3 1.93 Å | 0.119 |

COC(=O)CC#CC(F)F:

| conformer | shape | relative energy (eV) |
| --- | --- | --- |
| 1 | C1-O2-C3-O4 0°; O2-C3-C5-C6 -180° | 0.000 |
| 2 | C1-O2-C3-O4 0°; O2-C3-C5-C6 -178° | 0.001 |
| 3 | C1-O2-C3-O4 1°; O2-C3-C5-C6 47° | 0.023 |
| 4 | C1-O2-C3-O4 1°; O2-C3-C5-C6 48° | 0.025 |
| 5 | C1-O2-C3-O4 2°; O2-C3-C5-C6 62° | 0.026 |